## Bond lengths and angles, calculated (isolated molecules, atoms numbered as in the SMILES, hydrogens last)

### O=C(O)C[C@H](CO)c1ccccc1

{"bond": "O1=C2", "length_angstrom": 1.206}
{"bond": "C2-O3", "length_angstrom": 1.344}
{"bond": "C2-C4", "length_angstrom": 1.504}
{"bond": "C4-C5", "length_angstrom": 1.527}
{"bond": "C5-C6", "length_angstrom": 1.531}
{"bond": "C6-O7", "length_angstrom": 1.414}
{"bond": "C5-C8", "length_angstrom": 1.509}
{"bond": "C8:C9", "length_angstrom": 1.394}
{"bond": "C9:C10", "length_angstrom": 1.391}
{"bond": "C10:C11", "length_angstrom": 1.389}
{"bond": "C11:C12", "length_angstrom": 1.391}
{"bond": "C12:C13", "length_angstrom": 1.390}
{"bond": "C13:C8", "length_angstrom": 1.397}
{"bond": "O3-H14", "length_angstrom": 0.965}
{"bond": "C4-H15", "length_angstrom": 1.090}
{"bond": "C4-H16", "length_angstrom": 1.092}
{"bond": "C5-H17", "length_angstrom": 1.092}
{"bond": "C6-H18", "length_angstrom": 1.094}
{"bond": "C6-H19", "length_angstrom": 1.091}
{"bond": "O7-H20", "length_angstrom": 0.961}
{"bond": "C9-H21", "length_angstrom": 1.082}
{"bond": "C10-H22", "length_angstrom": 1.081}
{"bond": "C11-H23", "length_angstrom": 1.081}
{"bond": "C12-H24", "length_angstrom": 1.081}
{"bond": "C13-H25", "length_angstrom": 1.083}

{"angle": "O1-C2-O3", "value_degrees": 122.2}
{"angle": "O1-C2-C4", "value_degrees": 126.3}
{"angle": "O3-C2-C4", "value_degrees": 111.4}
{"angle": "C2-C4-C5", "value_degrees": 113.1}
{"angle": "C4-C5-C6", "value_degrees": 111.1}
{"angle": "C4-C5-C8", "value_degrees": 112.2}
{"angle": "C6-C5-C8", "value_degrees": 109.6}
{"angle": "C5-C6-O7", "value_degrees": 113.4}
{"angle": "C5-C8-C9", "value_degrees": 120.5}
{"angle": "C5-C8-C13", "value_degrees": 121.0}
{"angle": "C9-C8-C13", "value_degrees": 118.5}
{"angle": "C8-C9-C10", "value_degrees": 120.9}
{"angle": "C9-C10-C11", "value_degrees": 120.1}
{"angle": "C10-C11-C12", "value_degrees": 119.6}

### O=C(O)C[C@H](c1ccccc1)c1ccc(F)cc1

{"bond": "O1=C2", "length_angstrom": 1.203}
{"bond": "C2-O3", "length_angstrom": 1.347}
{"bond": "C2-C4", "length_angstrom": 1.505}
{"bond": "C4-C5", "length_angstrom": 1.528}
{"bond": "C5-C6", "length_angstrom": 1.515}
{"bond": "C6:C7", "length_angstrom": 1.397}
{"bond": "C7:C8", "length_angstrom": 1.387}
{"bond": "C8:C9", "length_angstrom": 1.393}
{"bond": "C9:C10", "length_angstrom": 1.388}
{"bond": "C10:C11", "length_angstrom": 1.394}
{"bond": "C5-C12", "length_angstrom": 1.519}
{"bond": "C12:C13", "length_angstrom": 1.393}
{"bond": "C13:C14", "length_angstrom": 1.392}
{"bond": "C14:C15", "length_angstrom": 1.381}
{"bond": "C15-F16", "length_angstrom": 1.344}
{"bond": "C15:C17", "length_angstrom": 1.383}
{"bond": "C17:C18", "length_angstrom": 1.389}
{"bond": "C11:C6", "length_angstrom": 1.393}
{"bond": "C18:C12", "length_angstrom": 1.396}
{"bond": "O3-H19", "length_angstrom": 0.966}
{"bond": "C4-H20", "length_angstrom": 1.089}
{"bond": "C4-H21", "length_angstrom": 1.093}
{"bond": "C5-H22", "length_angstrom": 1.091}
{"bond": "C7-H23", "length_angstrom": 1.083}
{"bond": "C8-H24", "length_angstrom": 1.081}
{"bond": "C9-H25", "length_angstrom": 1.081}
{"bond": "C10-H26", "length_angstrom": 1.081}
{"bond": "C11-H27", "length_angstrom": 1.081}
{"bond": "C13-H28", "length_angstrom": 1.081}
{"bond": "C14-H29", "length_angstrom": 1.080}
{"bond": "C17-H30", "length_angstrom": 1.080}
{"bond": "C18-H31", "length_angstrom": 1.083}

{"angle": "O1-C2-O3", "value_degrees": 122.6}
{"angle": "O1-C2-C4", "value_degrees": 125.8}
{"angle": "O3-C2-C4", "value_degrees": 111.6}
{"angle": "C2-C4-C5", "value_degrees": 112.0}
{"angle": "C4-C5-C6", "value_degrees": 112.9}
{"angle": "C4-C5-C12", "value_degrees": 110.6}
{"angle": "C6-C5-C12", "value_degrees": 111.3}
{"angle": "C5-C6-C7", "value_degrees": 118.4}
{"angle": "C5-C6-C11", "value_degrees": 123.1}
{"angle": "C7-C6-C11", "value_degrees": 118.4}
{"angle": "C6-C7-C8", "value_degrees": 121.0}
{"angle": "C7-C8-C9", "value_degrees": 120.1}
{"angle": "C8-C9-C10", "value_degrees": 119.5}
{"angle": "C9-C10-C11", "value_degrees": 120.3}